**Conformers, calculated (gas phase, atoms numbered as in the SMILES, hydrogens last, machine-learned potential, ±0.1 kcal/mol)**

CS(=O)(=O)[C@H]1C[C@@H](CO)CC[C@@H]1Cl:

conformer	shape	relative energy (kcal/mol)
1	C1-S2-C5-C6 163°; C6-C7-C8-O9 -177°; C7-C8-O9-H23 179°; S2 on C5 equatorial; C8 on C7 equatorial; Cl13 on C12 equatorial	0.00
2	C1-S2-C5-C6 162°; C6-C7-C8-O9 -64°; C7-C8-O9-H23 74°; S2 on C5 equatorial; C8 on C7 equatorial; Cl13 on C12 equatorial	0.36
3	C1-S2-C5-C6 163°; C6-C7-C8-O9 63°; C7-C8-O9-H23 -175°; S2 on C5 equatorial; C8 on C7 equatorial; Cl13 on C12 equatorial	0.44
4	C1-S2-C5-C6 163°; C6-C7-C8-O9 -175°; C7-C8-O9-H23 -76°; S2 on C5 equatorial; C8 on C7 equatorial; Cl13 on C12 equatorial	0.65
5	C1-S2-C5-C6 -85°; C6-C7-C8-O9 62°; C7-C8-O9-H23 -177°; S2 on C5 equatorial; C8 on C7 equatorial; Cl13 on C12 equatorial	2.82

CS(=O)(=O)[C@H]1CC[C@H](Cl)C[C@H]1N:

conformer	shape	relative energy (kcal/mol)
1	C1-S2-C5-C6 143°; C10-C11-N12-H25 -74°; S2 on C5 axial; Cl9 on C8 axial; N12 on C11 equatorial	0.00
2	C1-S2-C5-C6 64°; C10-C11-N12-H25 174°; S2 on C5 equatorial; Cl9 on C8 equatorial; N12 on C11 axial; hydrogen bond N12-H···O3 2.26 Å	0.53
3	C1-S2-C5-C6 173°; C10-C11-N12-H25 170°; S2 on C5 equatorial; Cl9 on C8 equatorial; N12 on C11 axial; hydrogen bond N12-H···O3 2.17 Å	2.20
4	C1-S2-C5-C6 -54°; C10-C11-N12-H25 41°; S2 on C5 equatorial; Cl9 on C8 equatorial; N12 on C11 axial	2.27
5	C1-S2-C5-C6 74°; C10-C11-N12-H25 -57°; S2 on C5 axial; Cl9 on C8 axial; N12 on C11 equatorial; hydrogen bond N12-H···O3 2.13 Å	2.87

CS(=O)(=O)[C@H]1CC[C@H](Cl)C[C@@H]1N:

conformer	shape	relative energy (kcal/mol)
1	C1-S2-C5-C6 146°; C10-C11-N12-H25 154°; S2 on C5 equatorial; Cl9 on C8 equatorial; N12 on C11 equatorial	0.00
2	C1-S2-C5-C6 62°; C10-C11-N12-H25 -58°; S2 on C5 equatorial; Cl9 on C8 equatorial; N12 on C11 equatorial; hydrogen bond N12-H···O4 2.17 Å	1.56
3	C1-S2-C5-C6 -67°; C10-C11-N12-H25 -167°; S2 on C5 equatorial; Cl9 on C8 equatorial; N12 on C11 equatorial; hydrogen bond N12-H···O3 2.13 Å	1.64
4	C1-S2-C5-C6 146°; C10-C11-N12-H25 -67°; S2 on C5 equatorial; Cl9 on C8 equatorial; N12 on C11 equatorial	2.43
5	C1-S2-C5-C6 -86°; C10-C11-N12-H25 31°; S2 on C5 equatorial; Cl9 on C8 equatorial; N12 on C11 equatorial	2.54